# Bonds broken and formed (computed, isolated molecules, 298.15 K, bond dissociation enthalpies in kcal/mol, ±0.5 kcal/mol)

CCC(C)C(=O)N=[N+]=[N-] + ClCl -> CC(Cl)C(C)C(=O)N=[N+]=[N-] + Cl: ΔH -30.4 kcal/mol
  broken: C-H in CCC(C)C(=O)N=[N+]=[N-] 99.2, Cl-Cl in ClCl 57.8
  formed: C-Cl in CC(Cl)C(C)C(=O)N=[N+]=[N-] 84.4, H-Cl in Cl 103.0

COC(=O)C1CC(C(C)=O)CCC1=O + [H][H] -> CC(=O)C1CCC(=O)CC1 + COC=O: ΔH -3.1 kcal/mol
  broken: C-C in COC(=O)C1CC(C(C)=O)CCC1=O 84.8, H-H in [H][H] 104.1
  formed: C-H in CC(=O)C1CCC(=O)CC1 92.6, C-H in COC=O 99.4

COC(=O)C=C(C)C1CC1 + C -> CC=C(C)C1CC1 + COC=O: ΔH 11.7 kcal/mol
  broken: C-C in COC(=O)C=C(C)C1CC1 107.1, C-H in C 104.7
  formed: C-C in CC=C(C)C1CC1 100.7, C-H in COC=O 99.4